Bonds broken and formed (calculated, gas phase, 298.15 K, bond dissociation enthalpies in kcal/mol, machine-learned potential, ±0.5 kcal/mol)

CC(=O)CCC(=O)CO + CCl → CCC(=O)CCC(=O)CO + Cl; broken C-H in CC(=O)CCC(=O)CO 96.5, C-Cl in CCl 83.6; formed C-C in CCC(=O)CCC(=O)CO 84.8, H-Cl in Cl 103.0; ΔH 180.1 - 187.8 = -7.7 kcal/mol